# Calculated effects of one substituent (gas phase, 298.15 K, ±0.5 kcal/mol)

## Bond dissociation enthalpy

substituent: molecule, product, bond dissociation enthalpy (kcal/mol)
2-furyl: OCC(Cl)c1ccco1, [CH2]O + Cl[CH]c1ccco1, 73.5
4-chlorophenyl: OCC(Cl)c1ccc(Cl)cc1, [CH2]O + Cl[CH]c1ccc(Cl)cc1, 75.0
phenyl: OCC(Cl)c1ccccc1, [CH2]O + Cl[CH]c1ccccc1, 75.4
4-fluorophenyl: OCC(Cl)c1ccc(F)cc1, [CH2]O + Fc1ccc([CH]Cl)cc1, 75.5
propynyl: CC#CC(Cl)CO, CC#C[CH]Cl + [CH2]O, 76.1
ethynyl: C#CC(Cl)CO, C#C[CH]Cl + [CH2]O, 76.1
acetyl: CC(=O)C(Cl)CO, CC(=O)[CH]Cl + [CH2]O, 78.9
carboxy: O=C(O)C(Cl)CO, O=C(O)[CH]Cl + [CH2]O, 80.7
methylthio: CSC(Cl)CO, CS[CH]Cl + [CH2]O, 81.2
methoxycarbonyl: COC(=O)C(Cl)CO, COC(=O)[CH]Cl + [CH2]O, 81.2
silyl: OCC([SiH3])Cl, [CH2]O + [SiH3][CH]Cl, 82.0
mercapto: OCC(S)Cl, [CH2]O + S[CH]Cl, 82.4
tert-butyl: CC(C)(C)C(Cl)CO, CC(C)(C)[CH]Cl + [CH2]O, 84.9
chloromethyl: OCC(Cl)CCl, [CH2]O + Cl[CH]CCl, 86.1
methyl: CC(Cl)CO, C[CH]Cl + [CH2]O, 86.4
H: OCCCl, [CH2]O + [CH2]Cl, 86.7
fluoromethyl: OCC(Cl)CF, [CH2]O + FC[CH]Cl, 86.9
hydroxymethyl: OCC(Cl)CO, [CH2]O + OC[CH]Cl, 87.3
benzyl: OCC(Cl)Cc1ccccc1, [CH2]O + Cl[CH]Cc1ccccc1, 87.4
2-hydroxyethyl: OCCC(Cl)CO, OCC[CH]Cl + [CH2]O, 87.6

amino: CC(C)(Cl)CN, [CH2]C(C)(Cl)CN + [H], 101.3
hydroxy: CC(C)(Cl)CO, [CH2]C(C)(Cl)CO + [H], 101.4
dimethylamino: CN(C)CC(C)(C)Cl, [CH2]C(C)(Cl)CN(C)C + [H], 101.5
vinyl: C=CCC(C)(C)Cl, [CH2]C(C)(Cl)CC=C + [H], 101.5
trifluoromethyl: CC(C)(Cl)CC(F)(F)F, [CH2]C(C)(Cl)CC(F)(F)F + [H], 101.5
hydroxymethyl: CC(C)(Cl)CCO, [CH2]C(C)(Cl)CCO + [H], 101.6
ethyl: CCCC(C)(C)Cl, [CH2]C(C)(Cl)CCC + [H], 101.6
mercapto: CC(C)(Cl)CS, [CH2]C(C)(Cl)CS + [H], 101.6
aminomethyl: CC(C)(Cl)CCN, [CH2]C(C)(Cl)CCN + [H], 101.7
phenyl: CC(C)(Cl)Cc1ccccc1, [CH2]C(C)(Cl)Cc1ccccc1 + [H], 101.8
acetamido: CC(=O)NCC(C)(C)Cl, [CH2]C(C)(Cl)CNC(C)=O + [H], 101.8
bromo: CC(C)(Cl)CBr, [CH2]C(C)(Cl)CBr + [H], 101.9
nitro: CC(C)(Cl)C[N+](=O)[O-], [CH2]C(C)(Cl)C[N+](=O)[O-] + [H], 102.0
formyl: CC(C)(Cl)CC=O, [CH2]C(C)(Cl)CC=O + [H], 102.0
chloro: CC(C)(Cl)CCl, [CH2]C(C)(Cl)CCl + [H], 102.0
carboxy: CC(C)(Cl)CC(=O)O, [CH2]C(C)(Cl)CC(=O)O + [H], 102.1
ethynyl: C#CCC(C)(C)Cl, C#CCC([CH2])(C)Cl + [H], 102.1
acetoxy: CC(=O)OCC(C)(C)Cl, [CH2]C(C)(Cl)COC(C)=O + [H], 102.1
methoxy: COCC(C)(C)Cl, [CH2]C(C)(Cl)COC + [H], 102.2
cyano: CC(C)(Cl)CC#N, [CH2]C(C)(Cl)CC#N + [H], 102.3

## Hydration of the carbonyl group with O

substituent: molecule, product, reaction enthalpy (kcal/mol)
cyano: N#Cc1cccc(C(=O)CBr)c1, N#Cc1cccc(C(O)(O)CBr)c1, -7.2
cyclopropyl: O=C(CBr)c1cccc(C2CC2)c1, OC(O)(CBr)c1cccc(C2CC2)c1, -7.0
trifluoromethyl: O=C(CBr)c1cccc(C(F)(F)F)c1, OC(O)(CBr)c1cccc(C(F)(F)F)c1, -7.0
bromo: O=C(CBr)c1cccc(Br)c1, OC(O)(CBr)c1cccc(Br)c1, -6.9
chloro: O=C(CBr)c1cccc(Cl)c1, OC(O)(CBr)c1cccc(Cl)c1, -6.9
fluoro: O=C(CBr)c1cccc(F)c1, OC(O)(CBr)c1cccc(F)c1, -6.8
ethynyl: C#Cc1cccc(C(=O)CBr)c1, C#Cc1cccc(C(O)(O)CBr)c1, -6.7
methylsulfonyl: CS(=O)(=O)c1cccc(C(=O)CBr)c1, CS(=O)(=O)c1cccc(C(O)(O)CBr)c1, -6.4
H: O=C(CBr)c1ccccc1, OC(O)(CBr)c1ccccc1, -6.4
methylthio: CSc1cccc(C(=O)CBr)c1, CSc1cccc(C(O)(O)CBr)c1, -6.3
methyl: Cc1cccc(C(=O)CBr)c1, Cc1cccc(C(O)(O)CBr)c1, -6.3
hydroxymethyl: O=C(CBr)c1cccc(CO)c1, OCc1cccc(C(O)(O)CBr)c1, -6.2
ethyl: CCc1cccc(C(=O)CBr)c1, CCc1cccc(C(O)(O)CBr)c1, -6.2
isopropyl: CC(C)c1cccc(C(=O)CBr)c1, CC(C)c1cccc(C(O)(O)CBr)c1, -6.2
phenyl: O=C(CBr)c1cccc(-c2ccccc2)c1, OC(O)(CBr)c1cccc(-c2ccccc2)c1, -6.2
tert-butyl: CC(C)(C)c1cccc(C(=O)CBr)c1, CC(C)(C)c1cccc(C(O)(O)CBr)c1, -6.1
amino: Nc1cccc(C(=O)CBr)c1, Nc1cccc(C(O)(O)CBr)c1, -6.1
methoxy: COc1cccc(C(=O)CBr)c1, COc1cccc(C(O)(O)CBr)c1, -6.1
dimethylamino: CN(C)c1cccc(C(=O)CBr)c1, CN(C)c1cccc(C(O)(O)CBr)c1, -6.0
aminomethyl: NCc1cccc(C(=O)CBr)c1, NCc1cccc(C(O)(O)CBr)c1, -5.9